**Reaction thermochemistry, computed (isolated molecules, 298.15 K, machine-learned potential, ±0.6 kcal/mol)**

{"reaction": "COCC(O)C(C)=O + CO ⇌ COCC(O)C(C)(O)OC", "type": "addition of methanol to the carbonyl group", "reaction_enthalpy_kcal_per_mol": -10.3, "gibbs_energy_of_reaction_kcal_per_mol": 3.8, "log10_k": -2.8}
{"reaction": "COCC(O)C(C)=O + O ⇌ COCC(O)C(C)(O)O", "type": "hydration of the carbonyl group", "reaction_enthalpy_kcal_per_mol": -6.8, "gibbs_energy_of_reaction_kcal_per_mol": 5.7, "log10_k": -4.2}
{"reaction": "O=Cc1cncnn1 + O ⇌ OC(O)c1cncnn1", "type": "hydration of the carbonyl group", "reaction_enthalpy_kcal_per_mol": -7.0, "gibbs_energy_of_reaction_kcal_per_mol": 4.2, "log10_k": -3.1}
{"reaction": "O=Cc1cncnn1 + OO ⇌ O=C(O)c1cncnn1 + O", "type": "oxidation of the C(=O)-H group with hydrogen peroxide", "reaction_enthalpy_kcal_per_mol": -87.0, "gibbs_energy_of_reaction_kcal_per_mol": -85.3, "log10_k": 62.6}
{"reaction": "C=CC(=O)C1CC1 + O ⇌ C=CC(O)(O)C1CC1", "type": "hydration of the carbonyl group", "reaction_enthalpy_kcal_per_mol": -1.7, "gibbs_energy_of_reaction_kcal_per_mol": 10.0, "log10_k": -7.4}
{"reaction": "C=CC(=O)C1CC1 + [H][H] ⇌ C=CC(O)C1CC1", "type": "hydrogenation of the C=O bond", "reaction_enthalpy_kcal_per_mol": -10.7, "gibbs_energy_of_reaction_kcal_per_mol": -1.8, "log10_k": 1.3}
{"reaction": "C=Cc1cc(F)no1 + O ⇌ CC(O)c1cc(F)no1", "type": "addition of water to the C=C bond", "reaction_enthalpy_kcal_per_mol": -8.3, "gibbs_energy_of_reaction_kcal_per_mol": 2.7, "log10_k": -2.0}
{"reaction": "C=Cc1cc(F)no1 + Br ⇌ Fc1cc(CCBr)on1", "type": "addition of hydrogen bromide to the C=C bond", "reaction_enthalpy_kcal_per_mol": -14.4, "gibbs_energy_of_reaction_kcal_per_mol": -3.8, "log10_k": 2.8}
{"reaction": "OCCc1cnsn1 ⇌ C=Cc1cnsn1 + O", "type": "loss of water", "reaction_enthalpy_kcal_per_mol": 8.8, "gibbs_energy_of_reaction_kcal_per_mol": -2.8, "log10_k": 2.1}
{"reaction": "OCCc1cnsn1 + ClCl ⇌ OC(Cl)Cc1cnsn1 + Cl", "type": "chlorination of a saturated carbon", "reaction_enthalpy_kcal_per_mol": -34.3, "gibbs_energy_of_reaction_kcal_per_mol": -33.6, "log10_k": 24.6}
{"reaction": "CS(=O)(=O)CNCF + ClCl ⇌ CS(=O)(=O)CNC(F)Cl + Cl", "type": "chlorination of a saturated carbon", "reaction_enthalpy_kcal_per_mol": -28.8, "gibbs_energy_of_reaction_kcal_per_mol": -28.2, "log10_k": 20.6}
{"reaction": "CS(=O)(=O)CNCF + ClCl ⇌ O=S(=O)(CCl)CNCF + Cl", "type": "chlorination of a saturated carbon", "reaction_enthalpy_kcal_per_mol": -23.5, "gibbs_energy_of_reaction_kcal_per_mol": -22.8, "log10_k": 16.7}
{"reaction": "CCc1ccc(O)o1 + ClCl ⇌ CC(Cl)c1ccc(O)o1 + Cl", "type": "chlorination of a saturated carbon", "reaction_enthalpy_kcal_per_mol": -29.6, "gibbs_energy_of_reaction_kcal_per_mol": -28.7, "log10_k": 21.1}
{"reaction": "CCc1ccc(O)o1 + O[N+](=O)[O-] ⇌ CCc1cc([N+](=O)[O-])c(O)o1 + O", "type": "nitration of the aromatic ring with nitric acid", "reaction_enthalpy_kcal_per_mol": -35.5, "gibbs_energy_of_reaction_kcal_per_mol": -33.0, "log10_k": 24.2}
{"reaction": "C#CC1CCOC1=O + ClCl ⇌ C#CC1CC(Cl)OC1=O + Cl", "type": "chlorination of a saturated carbon", "reaction_enthalpy_kcal_per_mol": -31.2, "gibbs_energy_of_reaction_kcal_per_mol": -30.6, "log10_k": 22.5}
{"reaction": "C#CC1CCOC1=O + [H][H] ⇌ C=CC1CCOC1=O", "type": "hydrogenation of the C#C bond to C=C", "reaction_enthalpy_kcal_per_mol": -43.0, "gibbs_energy_of_reaction_kcal_per_mol": -33.9, "log10_k": 24.9}
{"reaction": "OCc1nnc[nH]1 + ClCl ⇌ OC(Cl)c1nnc[nH]1 + Cl", "type": "chlorination of a saturated carbon", "reaction_enthalpy_kcal_per_mol": -32.0, "gibbs_energy_of_reaction_kcal_per_mol": -31.1, "log10_k": 22.8}
{"reaction": "OCc1nnc[nH]1 + O[N+](=O)[O-] ⇌ O=[N+]([O-])c1nnc(CO)[nH]1 + O", "type": "nitration of the aromatic ring with nitric acid", "reaction_enthalpy_kcal_per_mol": -22.7, "gibbs_energy_of_reaction_kcal_per_mol": -21.5, "log10_k": 15.8}
{"reaction": "O=S(=O)(CCl)NCF + ClCl ⇌ O=S(=O)(CCl)NC(F)Cl + Cl", "type": "chlorination of a saturated carbon", "reaction_enthalpy_kcal_per_mol": -27.2, "gibbs_energy_of_reaction_kcal_per_mol": -26.5, "log10_k": 19.4}
{"reaction": "O=S(=O)(CCl)NCF + ClCl ⇌ O=S(=O)(NCF)C(Cl)Cl + Cl", "type": "chlorination of a saturated carbon", "reaction_enthalpy_kcal_per_mol": -21.9, "gibbs_energy_of_reaction_kcal_per_mol": -21.2, "log10_k": 15.6}
{"reaction": "Cc1ccc(CO)[nH]1 + ClCl ⇌ Cc1ccc(C(O)Cl)[nH]1 + Cl", "type": "chlorination of a saturated carbon", "reaction_enthalpy_kcal_per_mol": -33.1, "gibbs_energy_of_reaction_kcal_per_mol": -32.2, "log10_k": 23.6}
{"reaction": "Cc1ccc(CO)[nH]1 + ClCl ⇌ OCc1ccc(CCl)[nH]1 + Cl", "type": "chlorination of a saturated carbon", "reaction_enthalpy_kcal_per_mol": -27.6, "gibbs_energy_of_reaction_kcal_per_mol": -27.0, "log10_k": 19.8}